**Bond dissociation enthalpies (computed, isolated molecules, 298.15 K, from a machine-learned potential, ±0.6 kcal/mol)**

CC(=O)Oc1cccnc1C(N)=O:

bond,radicals formed,bond dissociation enthalpy (kcal/mol)
C-O,acetyl radical (C[C]=O) + NC(=O)c1ncccc1[O],84.0
C-C,methyl radical ([CH3]) + NC(=O)c1ncccc1O[C]=O,96.4
C-H,[CH2]C(=O)Oc1cccnc1C(N)=O + hydrogen atom ([H]),99.5
C-C,CC(=O)Oc1[c]nccc1 + N[C]=O,99.7
C-O,CC([O])=O + NC(=O)c1[c]cccn1,100.8
C-N,CC(=O)Oc1cccnc1[C]=O + amino radical ([NH2]),104.5
C-H,CC(=O)Oc1cc[c]nc1C(N)=O + hydrogen atom ([H]),108.7
C-H,CC(=O)Oc1c[c]cnc1C(N)=O + hydrogen atom ([H]),113.6
C-H,CC(=O)Oc1[c]ccnc1C(N)=O + hydrogen atom ([H]),114.7
N-H,CC(=O)Oc1cccnc1C([NH])=O + hydrogen atom ([H]),116.1

Clc1ccc2ccc(Br)nc2c1:

bond,radicals formed,bond dissociation enthalpy (kcal/mol)
C-Br,Clc1ccc2cc[c]nc2c1 + bromine atom ([Br]),77.0
C-Cl,chlorine atom ([Cl]) + Brc1ccc2cc[c]cc2n1,96.6
C-H,Clc1ccc2[c]cc(Br)nc2c1 + hydrogen atom ([H]),112.9
C-H,Clc1c[c]c2ccc(Br)nc2c1 + hydrogen atom ([H]),113.4
C-H,Clc1ccc2c[c]c(Br)nc2c1 + hydrogen atom ([H]),114.7
C-H,Clc1[c]cc2ccc(Br)nc2c1 + hydrogen atom ([H]),115.0
C-H,Clc1[c]c2nc(Br)ccc2cc1 + hydrogen atom ([H]),117.0